Bonds broken and formed (calculated, gas phase, 298.15 K, bond dissociation enthalpies in kcal/mol, ±0.5 kcal/mol)

C1CC2NCOC2C1 + chloromethane (CCl) → CC12CCCC1OCN2 + hydrogen chloride (Cl); broken C-H in C1CC2NCOC2C1 97.0, C-Cl in chloromethane (CCl) 83.6; formed C-C in CC12CCCC1OCN2 89.3, H-Cl in hydrogen chloride (Cl) 103.0; ΔH 180.6 - 192.3 = -11.7 kcal/mol